## Conformers, calculated (gas phase, atoms numbered as in the SMILES, hydrogens last, machine-learned potential, ±0.4 kJ/mol)

### CCOCC[C@H]1[C@H](NC)CSc2nncc(C)c2C[C@H]1C=O

conformer: shape | energy above the lowest (kJ/mol)
1: C1-C2-O3-C4 177°; C2-O3-C4-C5 78°; O3-C4-C5-C6 77°; C4-C5-C6-C7 -177°; C6-C7-N8-C9 155° | 0.0
2: C1-C2-O3-C4 93°; C2-O3-C4-C5 -82°; O3-C4-C5-C6 -43°; C4-C5-C6-C7 179°; C6-C7-N8-C9 96° | 6.1
3: C1-C2-O3-C4 -179°; C2-O3-C4-C5 -75°; O3-C4-C5-C6 -63°; C4-C5-C6-C7 -76°; C6-C7-N8-C9 161° | 6.8
4: C1-C2-O3-C4 -72°; C2-O3-C4-C5 -170°; O3-C4-C5-C6 -167°; C4-C5-C6-C7 173°; C6-C7-N8-C9 165° | 8.6
5: C1-C2-O3-C4 -176°; C2-O3-C4-C5 -80°; O3-C4-C5-C6 175°; C4-C5-C6-C7 150°; C6-C7-N8-C9 168° | 11.2

### CCOCC[C@H]1[C@@H](C=O)Cc2c(C)cnnc2SC[C@H]1NC

1: C1-C2-O3-C4 -175°; C2-O3-C4-C5 178°; O3-C4-C5-C6 -54°; C4-C5-C6-C7 164°; C6-C7-C8-O9 -54° | 0.0
2: C1-C2-O3-C4 -73°; C2-O3-C4-C5 -177°; O3-C4-C5-C6 49°; C4-C5-C6-C7 49°; C6-C7-C8-O9 147° | 2.2
3: C1-C2-O3-C4 -179°; C2-O3-C4-C5 -176°; O3-C4-C5-C6 57°; C4-C5-C6-C7 142°; C6-C7-C8-O9 -43° | 10.5
4: C1-C2-O3-C4 -179°; C2-O3-C4-C5 -180°; O3-C4-C5-C6 -55°; C4-C5-C6-C7 172°; C6-C7-C8-O9 132° | 17.1
5: C1-C2-O3-C4 -69°; C2-O3-C4-C5 108°; O3-C4-C5-C6 171°; C4-C5-C6-C7 158°; C6-C7-C8-O9 -56° | 20.4

### CCOCC[C@@H]1[C@H](NC)CSc2nncc(C)c2C[C@H]1C=O

1: C1-C2-O3-C4 -179°; C2-O3-C4-C5 176°; O3-C4-C5-C6 58°; C4-C5-C6-C7 -166°; C6-C7-N8-C9 167° | 0.0
2: C1-C2-O3-C4 -176°; C2-O3-C4-C5 79°; O3-C4-C5-C6 59°; C4-C5-C6-C7 52°; C6-C7-N8-C9 70° | 2.5
3: C1-C2-O3-C4 -175°; C2-O3-C4-C5 -71°; O3-C4-C5-C6 -48°; C4-C5-C6-C7 -51°; C6-C7-N8-C9 165° | 11.1
4: C1-C2-O3-C4 -79°; C2-O3-C4-C5 178°; O3-C4-C5-C6 -55°; C4-C5-C6-C7 -52°; C6-C7-N8-C9 166° | 14.9
5: C1-C2-O3-C4 -177°; C2-O3-C4-C5 -76°; O3-C4-C5-C6 -166°; C4-C5-C6-C7 -60°; C6-C7-N8-C9 160° | 17.7